**Effects of one substituent (calculated, isolated molecules, 298.15 K, ±0.6 kcal/mol)**

**Bond dissociation enthalpy**

substituent: molecule, product, bond dissociation enthalpy (kcal/mol)
aminomethyl: N#CC(N)C(=O)OCCN, N#C[CH]C(=O)OCCN + [NH2], 74.7
methylsulfonyl: CS(=O)(=O)COC(=O)C(N)C#N, CS(=O)(=O)COC(=O)[CH]C#N + [NH2], 76.2
phenyl: N#CC(N)C(=O)OCc1ccccc1, N#C[CH]C(=O)OCc1ccccc1 + [NH2], 75.1
acetoxy: CC(=O)OCOC(=O)C(N)C#N, CC(=O)OCOC(=O)[CH]C#N + [NH2], 75.8
ethynyl: C#CCOC(=O)C(N)C#N, C#CCOC(=O)[CH]C#N + [NH2], 75.2

**Hydrogenation of the C=O bond with [H][H]**

substituent: molecule, product, reaction enthalpy (kcal/mol)
methoxymethyl: COCC(=O)C(=O)NC(C)=O, COCC(O)C(=O)NC(C)=O, -22.8
carboxy: CC(=O)NC(=O)C(=O)C(=O)O, CC(=O)NC(=O)C(O)C(=O)O, -30.0
isopropenyl: C=C(C)C(=O)C(=O)NC(C)=O, C=C(C)C(O)C(=O)NC(C)=O, -18.9
H: CC(=O)NC(=O)C=O, CC(=O)NC(=O)CO, -22.2
cyclobutyl: CC(=O)NC(=O)C(=O)C1CCC1, CC(=O)NC(=O)C(O)C1CCC1, -17.3